Computed forces (±0.00018 hartree/bohr), one bond to hydrogen stretched or pressed. Atoms in the order of the SMILES, hydrogens last

molecule,bond,relaxed length (bohr),length (bohr),"force on H, away from its neighbour (hartree/bohr)",energy above the relaxed shape (hartree)
C[Si](C)(C)c1cccc(Br)c1,C8–H23,2.040,2.652,-0.0937,0.0386